Geometry (calculated, isolated molecules, Å, at the energy minimum)

20
C7H11NO
H -1.956 0.854 1.416
H -0.917 -0.070 2.461
H 2.874 0.171 -2.402
N 1.589 3.025 -2.153
H -1.491 -0.734 -0.473
H 3.033 0.640 -0.716
H 1.497 -1.300 -1.003
C -1.570 -0.157 1.587
C 2.335 0.587 -1.552
C -2.734 -1.017 1.986
C 1.133 -0.288 -1.189
C -0.810 -0.669 0.378
C 1.934 1.952 -1.893
H 0.027 1.239 -0.162
O -3.053 -2.035 1.421
H -3.309 -0.662 2.861
H 1.056 0.276 0.881
H -0.471 -1.688 0.572
H 0.460 -0.344 -2.046
C 0.374 0.219 0.027
SMILES: N#CCCCCCC=O